Computed forces (±0.00018 hartree/bohr), one bond to hydrogen stretched or pressed. Atoms in the order of the SMILES, hydrogens last

molecule,bond,relaxed length (bohr),length (bohr),"force on H, away from its neighbour (hartree/bohr)",energy above the relaxed shape (hartree)
C=C(/C=C\P(C)C)c1ccc(N)cc1,C6–H20,2.055,1.890,0.0737,0.0055